Tautomeric equilibria (computed, gas phase, 298.15 K, machine-learned potential, ±0.5 kcal/mol)

{"tautomer_a": "NC(=O)c1ccccc1N", "tautomer_b": "N=C(O)C1=CC=CCC1=N", "delta_h_a_to_b_kcal_per_mol": 38.1, "delta_g_a_to_b_kcal_per_mol": 37.8, "b_at_equilibrium": "<1"}
{"tautomer_a": "NC(=O)c1ccccc1N", "tautomer_b": "N=C(O)c1ccccc1N", "delta_h_a_to_b_kcal_per_mol": 13.5, "delta_g_a_to_b_kcal_per_mol": 13.6, "b_at_equilibrium": "<1"}
{"tautomer_a": "NC(=O)c1ccccc1N", "tautomer_b": "N=C1C=CC=CC1C(N)=O", "delta_h_a_to_b_kcal_per_mol": 29.6, "delta_g_a_to_b_kcal_per_mol": 29.2, "b_at_equilibrium": "<1"}